Reaction energies (computed, isolated molecules, 298.15 K, ±0.017 to 0.04 eV)

reaction	heat of reaction (eV)	ΔG (eV)	log10 K
CC(=S)Cc1ccccc1 + ClCl (chlorine) -> CC(=S)Cc1ccccc1Cl + Cl (hydrogen chloride)	-1.283	-1.248	21.1
CC(=S)Cc1ccccc1 + C (methane) -> CC (ethane) + S=CCc1ccccc1	0.366	0.326	-5.5
CC(=S)Cc1ccccc1 + ClCl (chlorine) -> CC(=S)C(Cl)c1ccccc1 + Cl (hydrogen chloride)	-1.190	-1.158	19.6
CC(=S)Cc1ccccc1 + O[N+](=O)[O-] (nitric acid) -> CC(=S)Cc1ccc([N+](=O)[O-])cc1 + O (water)	-1.311	-1.250	21.1
CC(=S)Cc1ccccc1 + ClCl (chlorine) -> CC(=S)Cc1cccc(Cl)c1 + Cl (hydrogen chloride)	-1.274	-1.245	21.1
CC(=S)Cc1ccccc1 + ClCl (chlorine) -> S=C(CCl)Cc1ccccc1 + Cl (hydrogen chloride)	-1.146	-1.108	18.7
CC(=S)Cc1ccccc1 + O[N+](=O)[O-] (nitric acid) -> CC(=S)Cc1cccc([N+](=O)[O-])c1 + O (water)	-1.314	-1.243	21.0
CC(=S)OC(F)(F)F + C (methane) -> CC (ethane) + FC(F)(F)OC=S	0.411	0.364	-6.2
CC(=S)OC(F)(F)F + ClCl (chlorine) -> FC(F)(F)OC(=S)CCl + Cl (hydrogen chloride)	-0.989	-0.965	16.3
CC(=S)Oc1ccccc1 + O[N+](=O)[O-] (nitric acid) -> CC(=S)Oc1cccc([N+](=O)[O-])c1 + O (water)	-1.280	-1.211	20.5
CC(=S)Oc1ccccc1 + O[N+](=O)[O-] (nitric acid) -> CC(=S)Oc1ccccc1[N+](=O)[O-] + O (water)	-1.117	-1.035	17.5
CC(=S)Oc1ccccc1 + ClCl (chlorine) -> CC(=S)Oc1cccc(Cl)c1 + Cl (hydrogen chloride)	-1.252	-1.223	20.7
CC(=S)Oc1ccccc1 + ClCl (chlorine) -> CC(=S)Oc1ccccc1Cl + Cl (hydrogen chloride)	-1.228	-1.195	20.2
CC(=S)Oc1ccccc1 + ClCl (chlorine) -> S=C(CCl)Oc1ccccc1 + Cl (hydrogen chloride)	-1.041	-1.006	17.0
CC(=S)Oc1ccccc1 + C (methane) -> CC (ethane) + S=COc1ccccc1	0.393	0.376	-6.4
CC(=S)S + ClCl (chlorine) -> S=C(S)CCl + Cl (hydrogen chloride)	-1.074	-1.032	17.4
CC(=S)S + C (methane) -> CC (ethane) + S=CS	0.323	0.320	-5.4
CC(=S)[Si](C)(C)C + C (methane) -> CC (ethane) + C[Si](C)(C)C=S	0.350	0.304	-5.1
CC(=S)[Si](C)(C)C + ClCl (chlorine) -> C[Si](C)(C)C(=S)CCl + Cl (hydrogen chloride)	-1.168	-1.137	19.2
CC(=S)[Si](C)(C)C + ClCl (chlorine) -> CC(=S)[Si](C)(C)CCl + Cl (hydrogen chloride)	-1.113	-1.091	18.4
CC(=S)c1ccc(C(F)(F)F)cc1 + ClCl (chlorine) -> FC(F)(F)c1ccc(C(=S)CCl)cc1 + Cl (hydrogen chloride)	-1.081	-1.052	17.8
CC(=S)c1ccc(C(F)(F)F)cc1 + ClCl (chlorine) -> CC(=S)c1ccc(C(F)(F)F)cc1Cl + Cl (hydrogen chloride)	-1.071	-1.060	17.9
CC(=S)c1ccc(C(F)(F)F)cc1 + ClCl (chlorine) -> CC(=S)c1ccc(C(F)(F)F)c(Cl)c1 + Cl (hydrogen chloride)	-1.119	-1.084	18.3
CC(=S)c1ccc(C(F)(F)F)cc1 + C (methane) -> CC=S + Cc1ccc(C(F)(F)F)cc1	0.338	0.198	-3.4
CC(=S)c1ccc(C(F)(F)F)cc1 + O[N+](=O)[O-] (nitric acid) -> CC(=S)c1ccc(C(F)(F)F)cc1[N+](=O)[O-] + O (water)	-0.997	-0.943	15.9
CC(=S)c1ccc(C(F)(F)F)cc1 + O[N+](=O)[O-] (nitric acid) -> CC(=S)c1ccc(C(F)(F)F)c([N+](=O)[O-])c1 + O (water)	-0.932	-0.854	14.4